Calculated enthalpies of homolysis (gas phase, 298.15 K, some bonds left out, machine-learned potential, ±0.5 kcal/mol):

N#CN1CCC(F)C1

bond	radicals formed	enthalpy of homolysis (kcal/mol)
C-N	[C]#N + FC1CC[N]C1	107.5
C-F	N#CN1C[CH]CC1 + fluorine atom ([F])	112.6
C-H	N#CN1[CH]CC(F)C1 + hydrogen atom ([H])	94.1
C-H	N#CN1C[CH]C(F)C1 + hydrogen atom ([H])	100.1
C-H	N#CN1CC[C](F)C1 + hydrogen atom ([H])	100.8
C-H	N#CN1[CH]C(F)CC1 + hydrogen atom ([H])	91.8

N#CN1CCC(N)C1

bond	radicals formed	enthalpy of homolysis (kcal/mol)
C-N	[C]#N + NC1CC[N]C1	107.9
C-N	N#CN1C[CH]CC1 + amino radical ([NH2])	84.8
C-H	N#CN1[CH]CC(N)C1 + hydrogen atom ([H])	92.7
C-H	N#CN1C[CH]C(N)C1 + hydrogen atom ([H])	98.3
C-H	N#CN1CC[C](N)C1 + hydrogen atom ([H])	91.2
N-H	N#CN1CCC([NH])C1 + hydrogen atom ([H])	101.0
C-H	N#CN1[CH]C(N)CC1 + hydrogen atom ([H])	92.8

N#CN1CCC([N+](=O)[O-])C1

bond	radicals formed	enthalpy of homolysis (kcal/mol)
C-N	[C]#N + O=[N+]([O-])C1CC[N]C1	105.5
C-H	N#CN1[CH]CC([N+](=O)[O-])C1 + hydrogen atom ([H])	93.5
C-H	N#CN1C[CH]C([N+](=O)[O-])C1 + hydrogen atom ([H])	99.9
C-H	N#CN1CC[C]([N+](=O)[O-])C1 + hydrogen atom ([H])	94.1
C-H	N#CN1[CH]C([N+](=O)[O-])CC1 + hydrogen atom ([H])	90.2
C-N	N#CN1C[CH]CC1 + O=[N+][O-]	57.7

N#CN1CCC(c2ccccc2)C1

bond	radicals formed	enthalpy of homolysis (kcal/mol)
C-N	[C]#N + c1ccc(C2CC[N]C2)cc1	108.3
C-C	N#CN1C[CH]CC1 + phenyl radical ([c]1ccccc1)	100.7
C-H	N#CN1[CH]CC(c2ccccc2)C1 + hydrogen atom ([H])	93.1
C-H	N#CN1C[CH]C(c2ccccc2)C1 + hydrogen atom ([H])	98.7
C-H	N#CN1CC[C](c2ccccc2)C1 + hydrogen atom ([H])	85.1
C-H	N#CN1CCC(c2[c]cccc2)C1 + hydrogen atom ([H])	112.0
C-H	N#CN1CCC(c2c[c]ccc2)C1 + hydrogen atom ([H])	112.7
C-H	N#CN1CCC(c2cc[c]cc2)C1 + hydrogen atom ([H])	113.0
C-H	N#CN1[CH]C(c2ccccc2)CC1 + hydrogen atom ([H])	92.7

N#CN1CCCC1

bond	radicals formed	enthalpy of homolysis (kcal/mol)
C-N	[C]#N + C1CC[N]C1	108.3
C-H	N#CN1[CH]CCC1 + hydrogen atom ([H])	93.0
C-H	N#CN1C[CH]CC1 + hydrogen atom ([H])	98.2

NC(=O)C1CCN(Br)C1

bond	radicals formed	enthalpy of homolysis (kcal/mol)
C-N	amino radical ([NH2]) + O=[C]C1CCN(Br)C1	100.8
C-C	N[C]=O + BrN1C[CH]CC1	86.3
Br-N	NC(=O)C1CC[N]C1 + bromine atom ([Br])	46.4
N-H	[NH]C(=O)C1CCN(Br)C1 + hydrogen atom ([H])	113.7
C-H	NC(=O)[C]1CCN(Br)C1 + hydrogen atom ([H])	93.0
C-H	NC(=O)C1[CH]CN(Br)C1 + hydrogen atom ([H])	98.0